Computed reaction enthalpies from bond strengths (isolated molecules, 298.15 K, bond dissociation enthalpies in kcal/mol, ±0.5 kcal/mol)

O=Cc1cscc1CO + hydrogen fluoride, F -> OCF + O=Cc1ccsc1; broken C-C in O=Cc1cscc1CO 105.8, F-H in hydrogen fluoride, F 136.3; formed C-F in OCF 116.6, C-H in O=Cc1ccsc1 116.8; ΔH 242.1 - 233.4 = 8.7 kcal/mol